**Conformers, computed (isolated molecules, atoms numbered as in the SMILES, hydrogens last, from a machine-learned potential, ±0.4 kJ/mol)**

O=S(=O)(NCSc1nn[nH]n1)c1nnc[nH]1:

conformer,shape,ΔE (kJ/mol)
1,O1-S2-N4-C5 43°; S2-N4-C5-S6 142°; N4-C5-S6-C7 -66°; C5-S6-C7-N8 75°; O1-S2-C12-N13 -53°,0.00
2,O1-S2-N4-C5 162°; S2-N4-C5-S6 125°; N4-C5-S6-C7 -75°; C5-S6-C7-N8 -37°; O1-S2-C12-N13 67°,1.28
3,O1-S2-N4-C5 173°; S2-N4-C5-S6 -94°; N4-C5-S6-C7 -71°; C5-S6-C7-N8 22°; O1-S2-C12-N13 173°; hydrogen bond N4-H···N8 2.26 Å,2.73
4,O1-S2-N4-C5 180°; S2-N4-C5-S6 -152°; N4-C5-S6-C7 68°; C5-S6-C7-N8 92°; O1-S2-C12-N13 -61°,9.56
5,O1-S2-N4-C5 -48°; S2-N4-C5-S6 162°; N4-C5-S6-C7 -71°; C5-S6-C7-N8 163°; O1-S2-C12-N13 134°,15.14

O=S(=O)(NCc1ccccc1)[C@@H]1C[C@@H]2CCN[C@@H]2SCN1:

conformer,shape,ΔE (kJ/mol)
1,O1-S2-N4-C5 35°; S2-N4-C5-C6 -140°; N4-C5-C6-C7 -130°; O1-S2-C12-C13 71°,0.00
2,O1-S2-N4-C5 -21°; S2-N4-C5-C6 -73°; N4-C5-C6-C7 110°; O1-S2-C12-C13 -64°,3.35
3,O1-S2-N4-C5 -144°; S2-N4-C5-C6 -161°; N4-C5-C6-C7 31°; O1-S2-C12-C13 -37°,8.49
4,O1-S2-N4-C5 146°; S2-N4-C5-C6 173°; N4-C5-C6-C7 121°; O1-S2-C12-C13 -64°,10.83
5,O1-S2-N4-C5 -39°; S2-N4-C5-C6 144°; N4-C5-C6-C7 129°; O1-S2-C12-C13 172°,12.33

O=S(=O)(NCc1ccccc1)[C@@H]1C[C@@H]2CCN[C@H]2SCN1:

conformer,shape,ΔE (kJ/mol)
1,O1-S2-N4-C5 149°; S2-N4-C5-C6 -105°; N4-C5-C6-C7 -119°; O1-S2-C12-C13 -61°,0.00
2,O1-S2-N4-C5 34°; S2-N4-C5-C6 -140°; N4-C5-C6-C7 50°; O1-S2-C12-C13 70°,2.19
3,O1-S2-N4-C5 -21°; S2-N4-C5-C6 -74°; N4-C5-C6-C7 111°; O1-S2-C12-C13 -62°,3.77
4,O1-S2-N4-C5 154°; S2-N4-C5-C6 108°; N4-C5-C6-C7 37°; O1-S2-C12-C13 -58°,4.76
5,O1-S2-N4-C5 14°; S2-N4-C5-C6 168°; N4-C5-C6-C7 -65°; O1-S2-C12-C13 74°,7.38

O=S(=O)(NCc1ccccc1)[C@@H]1C[C@H]2CCN[C@H]2SCN1:

conformer,shape,ΔE (kJ/mol)
1,O1-S2-N4-C5 40°; S2-N4-C5-C6 -150°; N4-C5-C6-C7 51°; O1-S2-C12-C13 78°,0.00
2,O1-S2-N4-C5 -176°; S2-N4-C5-C6 -146°; N4-C5-C6-C7 53°; O1-S2-C12-C13 79°,1.13
3,O1-S2-N4-C5 -75°; S2-N4-C5-C6 -175°; N4-C5-C6-C7 49°; O1-S2-C12-C13 78°,5.31
4,O1-S2-N4-C5 -81°; S2-N4-C5-C6 180°; N4-C5-C6-C7 -113°; O1-S2-C12-C13 70°,9.16
5,O1-S2-N4-C5 22°; S2-N4-C5-C6 71°; N4-C5-C6-C7 64°; O1-S2-C12-C13 -171°,10.08

O=S(=O)(Nc1c(OC(F)(F)F)sc2ncncc12)c1ccc[nH]1:

conformer,shape,ΔE (kJ/mol)
1,O1-S2-N4-C5 57°; S2-N4-C5-C6 100°; C5-C6-O7-C8 96°; C6-O7-C8-F9 60°; O1-S2-C19-C20 -32°,0.00
2,O1-S2-N4-C5 56°; S2-N4-C5-C6 99°; C5-C6-O7-C8 95°; C6-O7-C8-F9 -180°; O1-S2-C19-C20 -31°,0.03
3,O1-S2-N4-C5 -172°; S2-N4-C5-C6 103°; C5-C6-O7-C8 95°; C6-O7-C8-F9 -61°; O1-S2-C19-C20 29°,0.80
4,O1-S2-N4-C5 52°; S2-N4-C5-C6 110°; C5-C6-O7-C8 -134°; C6-O7-C8-F9 169°; O1-S2-C19-C20 159°,1.51
5,O1-S2-N4-C5 -61°; S2-N4-C5-C6 -114°; C5-C6-O7-C8 130°; C6-O7-C8-F9 -172°; O1-S2-C19-C20 28°,2.34

O=S(=O)(Nc1c[nH]cn1)C1CCCC1:

conformer,shape,ΔE (kJ/mol)
1,O1-S2-N4-C5 174°; S2-N4-C5-C6 56°; O1-S2-C10-C11 65°,0.00
2,O1-S2-N4-C5 39°; S2-N4-C5-C6 -50°; O1-S2-C10-C11 -48°,4.04
3,O1-S2-N4-C5 47°; S2-N4-C5-C6 -59°; O1-S2-C10-C11 67°,4.05
4,O1-S2-N4-C5 39°; S2-N4-C5-C6 -47°; O1-S2-C10-C11 -56°,4.41
5,O1-S2-N4-C5 49°; S2-N4-C5-C6 -65°; O1-S2-C10-C11 -43°,5.17